Calculated reaction thermochemistry (isolated molecules, 298.15 K, from a machine-learned potential, ±3 kJ/mol)

| reaction | type | reaction enthalpy (kJ/mol) | ΔG (kJ/mol) |
| --- | --- | --- | --- |
| CC(=O)N1CCC(C(N)=O)CC1=O + ClCl → NC(=O)C1CCN(C(=O)CCl)C(=O)C1 + Cl | chlorination of a saturated carbon | -100 | -95 |
| CC(=O)N1CCC(C(N)=O)CC1=O + C → CC(=O)N1CCC(C)CC1=O + NC=O | exchange of groups with methane | 30 | 22 |
| C=C(C)C1C=CC=CC1=O + CO → C=C(C)C1C=CC=CC1(O)OC | addition of methanol to the carbonyl group | -21 | 36 |
| C=C(C)C1C=CC=CC1=O + Cl → C=C(C)C1CC(Cl)C=CC1=O | addition of hydrogen chloride to the C=C bond | -46 | 0 |
| CN(C)c1cnn[nH]1 + ClCl → CN(CCl)c1cnn[nH]1 + Cl | chlorination of a saturated carbon | -135 | -132 |
| CN(C)c1cnn[nH]1 + O[N+](=O)[O-] → CN(C)c1[nH]nnc1[N+](=O)[O-] + O | nitration of the aromatic ring with nitric acid | -100 | -92 |
| COP(=O)(OC)OC(C)CC#N + ClCl → COP(=O)(OC)OC(C)(Cl)CC#N + Cl | chlorination of a saturated carbon | -123 | -118 |
| COP(=O)(OC)OC(C)CC#N + ClCl → COP(=O)(OC)OC(C)C(Cl)C#N + Cl | chlorination of a saturated carbon | -93 | -89 |
| CSc1cccc(OCCl)c1 + ClCl → CSc1ccc(Cl)c(OCCl)c1 + Cl | chlorination of the aromatic ring | -113 | -112 |
| CSc1cccc(OCCl)c1 + OO → CS(=O)c1cccc(OCCl)c1 + O | oxidation of the sulfur atom with hydrogen peroxide | -213 | -207 |
| CC1COC(S(C)(=O)=O)C1 + ClCl → CC1COC(S(=O)(=O)CCl)C1 + Cl | chlorination of a saturated carbon | -96 | -93 |
| CC1COC(S(C)(=O)=O)C1 + ClCl → CC1CC(S(C)(=O)=O)OC1Cl + Cl | chlorination of a saturated carbon | -139 | -136 |
| CC(CCC#N)P(=O)(O)O + C → CCCC#N + CCP(=O)(O)O | exchange of groups with methane | 13 | -1 |
| CC(CCC#N)P(=O)(O)O + O → CC(CCC(N)=O)P(=O)(O)O | addition of water to the C≡N bond | -82 | -29 |
| CC(=O)OC(=O)Cc1ccncc1 + C → CC(=O)OC(C)=O + Cc1ccncc1 | exchange of groups with methane | 7 | -8 |
| CC(=O)OC(=O)Cc1ccncc1 + ClCl → CC(=O)OC(=O)C(Cl)c1ccncc1 + Cl | chlorination of a saturated carbon | -98 | -95 |